Enthalpies of isomers (calculated, gas phase, 298.15 K, from a machine-learned potential, ±0.013 eV)

**C10H9ClO3**

isomer,ΔH relative to the lowest isomer listed (eV)
O=C(O)/C=C\OCc1ccc(Cl)cc1,0.192
O=C(O)/C=C/OCc1ccc(Cl)cc1,0.000

**C7H8F2O**

isomer,ΔH relative to the lowest isomer listed (eV)
C#CCC[C@@H](C=O)C(F)F,0.212
C#C[C@@H](CC=O)CC(F)F,0.152
C#CC[C@@H](CC=O)C(F)F,0.095
CC#CC[C@@H](C=O)C(F)F,0.050
CC#C[C@@H](C=O)CC(F)F,0.000

**C16H20N2OS**

isomer,ΔH relative to the lowest isomer listed (eV)
C(#C[C@@H]1CS[C@@H]2OCCCCC[C@H]2C1)c1cnccn1,0.088
C(#C[C@@H]1CS[C@H]2OCCCCC[C@H]2C1)c1cnccn1,0.079
C(#C[C@@H]1CS[C@H]2OCCCCC[C@@H]2C1)c1cnccn1,0.054
C(#C[C@@H]1CS[C@@H]2OCCCCC[C@@H]2C1)c1cnccn1,0.000